**Calculated molecules in contact (isolated molecules, best geometry found, against the relaxed molecules far apart, ±0.1 kcal/mol)**

pair: energy gained on contact (kcal/mol) | closest contact
NC[C@@H](Cl)CF with Cc1ccccc1: 4.7 | H···C 2.51 Å